Deprotonation enthalpies, calculated (gas phase, 298.15 K, machine-learned potential, ±2 kJ/mol)

**CC(CC(C)(C)C)S(C)(=O)=O**

ion formed	atom	deprotonation enthalpy (kJ/mol)
[CH2-]S(=O)(=O)C(C)CC(C)(C)C	C	1531
C[C-](CC(C)(C)C)S(C)(=O)=O	C	1532

**CC(CC(F)(F)F)C(N)=O**

ion formed	atom	deprotonation enthalpy (kJ/mol)
CC(CC(F)(F)F)C([NH-])=O	N	1475
C[C-](CC(F)(F)F)C(N)=O	C	1528

**CC(CC(N)=O)C(N)=O**

ion formed	atom	deprotonation enthalpy (kJ/mol)
CC(CC([NH-])=O)C(N)=O	N	1453
CC(CC(N)=O)C([NH-])=O	N	1454
CC([CH-]C(N)=O)C(N)=O	C	1505
C[C-](CC(N)=O)C(N)=O	C	1513

**CC(CC(N)=O)C1CC1**

ion formed	atom	deprotonation enthalpy (kJ/mol)
CC(CC([NH-])=O)C1CC1	N	1507
CC([CH-]C(N)=O)C1CC1	C	1558